# Tautomers (computed, gas phase, 298.15 K, from a machine-learned potential, ±0.018 eV)

{"tautomer_a": "CC(O[N+](=O)[O-])C(=O)O", "tautomer_b": "CC(O[N+](=O)[O-])=C(O)O", "delta_h_a_to_b_ev": 0.958, "delta_g_a_to_b_ev": 0.921}